## Tautomers (computed, isolated molecules, 298.15 K, from a machine-learned potential, ±0.5 kcal/mol)

| tautomer A | tautomer B | ΔH (A to B) (kcal/mol) | ΔG (A to B) (kcal/mol) |
| --- | --- | --- | --- |
| CC(=O)OCC(CO)c1ccco1 | C=C(O)OCC(CO)c1ccco1 | 27.3 | 26.9 |
| CC(=O)OCCCO | C=C(O)OCCCO | 28.3 | 27.5 |
| CC(C)CC(CO)C(N)=O | CC(C)CC(CO)=C(N)O | 21.8 | 22.1 |
| CC(C)CC(CO)C(N)=O | CC(C)CC(CO)C(=N)O | 14.1 | 14.4 |
| CC(C=O)CO | CC(=CO)CO | 7.2 | 7.2 |
| CC(CO)C(N)=O | CC(CO)C(=N)O | 13.4 | 13.8 |
| CC(CO)C(N)=O | CC(CO)=C(N)O | 22.4 | 22.4 |
| CC(CO)CC(=O)O | CC(C=C(O)O)CO | 22.6 | 22.6 |
| CC(CO)CC=O | CC(C=CO)CO | 8.5 | 8.2 |
| CC(CO)CCC(=O)O | CC(CO)CC=C(O)O | 23.5 | 23.7 |
| CC(CO)[N+](=O)[O-] | CC(CO)=[N+]([O-])O | 11.6 | 10.9 |
| CCCC(CO)CC(C)=O | C=C(O)CC(CO)CCC | 11.8 | 12.8 |
| CCCC(CO)CC(C)=O | CCCC(C=C(C)O)CO | 8.4 | 8.7 |
| COC(=O)C(CO)CC(C)=O | C=C(O)CC(CO)=C(O)OC | 36.7 | 37.2 |
| COC(=O)C(CO)CC(C)=O | C=C(O)CC(CO)C(=O)OC | 12.9 | 14.2 |
| COC(=O)C(CO)CC(C)=O | COC(O)=C(CO)CC(C)=O | 24.0 | 24.0 |
| COC(=O)C(CO)CC(C)=O | COC(O)=C(C=C(C)O)CO | 34.1 | 34.5 |
| COC(=O)CC(CO)CC(=O)O | COC(O)=CC(CO)CC(=O)O | 23.4 | 23.0 |
| COC(=O)CC(CO)CC(=O)O | COC(=O)CC(C=C(O)O)CO | 24.4 | 23.8 |
| COC(=O)CC(CO)CC(=O)O | COC(O)=CC(C=C(O)O)CO | 49.9 | 49.1 |